Electron affinities of radicals, computed (isolated molecules, 298.15 K, ±0.5 kcal/mol):

| radical | anion | electron affinity (kcal/mol) |
| --- | --- | --- |
| [CH2]C(=O)NCC(O)CO | [CH2-]C(=O)NCC(O)CO | 48.3 |
| CC(=O)[N]CC(O)CO | CC(=O)[N-]CC(O)CO | 74.7 |
| CC(=O)NCC([O])CO | CC(=O)NCC([O-])CO | 64.3 |
| CC(=O)NCC(O)C[O] | CC(=O)NCC(O)C[O-] | 70.6 |
| C=C(C)[C]1CNC1=O | C=C(C)[C-]1CNC1=O | 40.2 |
| C=C(C)C1C[N]C1=O | C=C(C)C1C[N-]C1=O | 66.7 |
| N#C[CH]CCCCCc1ccccc1 | N#C[CH-]CCCCCc1ccccc1 | 33.5 |
| CC=C=CB([O])O | CC=C=CB([O-])O | 73.2 |
| [NH]c1cc([N+](=O)[O-])cc(Cc2ccccc2)n1 | [NH-]c1cc([N+](=O)[O-])cc(Cc2ccccc2)n1 | 63.9 |
| N#Cc1ccc(C=C[CH]C=O)cc1 | N#Cc1ccc(C=C[CH-]C=O)cc1 | 59.8 |